## Conformers (computed, isolated molecules, atoms numbered as in the SMILES, hydrogens last, from a machine-learned potential, ±0.1 kcal/mol)

### O=C(Nc1cnn[nH]1)N(CCO)c1ccc2ccn(B(O)O)c2n1

conformer: shape | energy above the lowest (kcal/mol)
1: O1-C2-N3-C4 5°; C2-N3-C4-C5 175°; O1-C2-N9-C10 1°; C2-N9-C10-C11 -90°; N9-C10-C11-O12 50°; hydrogen bond N8-H···O1 2.09 Å; hydrogen bond O12-H···O1 2.14 Å; hydrogen bond O21-H···N24 1.96 Å | 0.00
2: O1-C2-N3-C4 -2°; C2-N3-C4-C5 -176°; O1-C2-N9-C10 3°; C2-N9-C10-C11 82°; N9-C10-C11-O12 65°; hydrogen bond N3-H···N24 2.07 Å; hydrogen bond N8-H···O1 2.08 Å; hydrogen bond O21-H···N24 1.98 Å | 0.87
3: O1-C2-N3-C4 2°; C2-N3-C4-C5 -180°; O1-C2-N9-C10 10°; C2-N9-C10-C11 74°; N9-C10-C11-O12 177°; hydrogen bond N8-H···O1 2.08 Å; hydrogen bond O21-H···N24 1.96 Å | 2.58
4: O1-C2-N3-C4 4°; C2-N3-C4-C5 179°; O1-C2-N9-C10 6°; C2-N9-C10-C11 -126°; N9-C10-C11-O12 59°; hydrogen bond N8-H···O1 2.07 Å; hydrogen bond O21-H···N24 1.95 Å | 2.73
5: O1-C2-N3-C4 -4°; C2-N3-C4-C5 -177°; O1-C2-N9-C10 144°; C2-N9-C10-C11 107°; N9-C10-C11-O12 -71°; hydrogen bond N3-H···O12 1.93 Å; hydrogen bond N8-H···O1 2.09 Å; hydrogen bond O21-H···N24 1.97 Å | 3.42

### C=CCOC(=O)COC(F)(F)F

1: C1-C2-C3-O4 116°; C2-C3-O4-C5 80°; C3-O4-C5-O6 0°; O4-C5-C7-O8 -179°; C5-C7-O8-C9 -96° | 0.00
2: C1-C2-C3-O4 -125°; C2-C3-O4-C5 -176°; C3-O4-C5-O6 0°; O4-C5-C7-O8 -176°; C5-C7-O8-C9 94° | 0.22
3: C1-C2-C3-O4 -122°; C2-C3-O4-C5 -179°; C3-O4-C5-O6 -1°; O4-C5-C7-O8 175°; C5-C7-O8-C9 -94° | 0.25
4: C1-C2-C3-O4 118°; C2-C3-O4-C5 -85°; C3-O4-C5-O6 -6°; O4-C5-C7-O8 -19°; C5-C7-O8-C9 -88° | 0.28
5: C1-C2-C3-O4 123°; C2-C3-O4-C5 177°; C3-O4-C5-O6 2°; O4-C5-C7-O8 17°; C5-C7-O8-C9 89° | 0.29

19
C=CCOC(=O)COC(F)(F)F conformer 1, 0.00 kcal/mol
C -1.863 -1.841 2.515
C -0.931 -1.016 2.041
C 0.344 -1.508 1.446
O 0.443 -1.155 0.044
C 0.823 0.105 -0.200
O 1.078 0.930 0.631
C 0.900 0.306 -1.700
O 1.321 1.619 -2.027
C 0.330 2.487 -2.283
F -0.326 2.177 -3.411
F 0.856 3.685 -2.426
F -0.587 2.528 -1.315
H -1.737 -2.914 2.469
H -2.770 -1.466 2.966
H -1.062 0.057 2.089
H 0.389 -2.593 1.459
H 1.208 -1.092 1.961
H -0.061 0.064 -2.152
H 1.646 -0.373 -2.106

19
C=CCOC(=O)COC(F)(F)F conformer 2, 0.22 kcal/mol
C -2.767 -1.680 -2.423
C -1.567 -1.649 -1.850
C -1.343 -1.153 -0.465
O -0.345 -0.110 -0.537
C 0.024 0.392 0.648
O -0.397 0.040 1.712
C 1.035 1.497 0.415
O 1.528 2.017 1.637
C 2.671 1.462 2.067
F 2.931 1.926 3.270
F 2.611 0.130 2.118
F 3.705 1.762 1.267
H -3.645 -1.318 -1.904
H -2.904 -2.075 -3.418
H -0.694 -2.011 -2.380
H -0.965 -1.935 0.193
H -2.254 -0.747 -0.029
H 1.838 1.135 -0.224
H 0.538 2.318 -0.096

19
C=CCOC(=O)COC(F)(F)F conformer 3, 0.25 kcal/mol
C 1.668 -3.519 0.087
C 1.553 -2.405 0.805
C 0.285 -1.633 0.896
O 0.565 -0.289 0.441
C -0.484 0.542 0.476
O -1.590 0.249 0.830
C -0.031 1.916 0.022
O -1.119 2.819 -0.071
C -1.666 2.919 -1.292
F -2.743 3.670 -1.204
F -2.003 1.734 -1.805
F -0.827 3.486 -2.170
H 0.833 -3.902 -0.485
H 2.591 -4.078 0.056
H 2.395 -2.026 1.372
H -0.087 -1.571 1.919
H -0.495 -2.065 0.272
H 0.509 1.835 -0.919
H 0.647 2.320 0.769

19
C=CCOC(=O)COC(F)(F)F conformer 4, 0.28 kcal/mol
C -1.364 -0.071 2.783
C -0.261 -0.515 2.186
C -0.282 -1.575 1.137
O 0.226 -1.051 -0.114
C -0.669 -0.417 -0.867
O -1.848 -0.333 -0.644
C -0.066 0.161 -2.132
O 1.349 0.311 -2.099
C 1.778 1.474 -1.588
F 1.261 1.728 -0.381
F 3.090 1.422 -1.484
F 1.457 2.516 -2.363
H -2.337 -0.458 2.511
H -1.322 0.690 3.549
H 0.710 -0.108 2.442
H -1.287 -1.960 0.984
H 0.399 -2.389 1.373
H -0.271 -0.531 -2.945
H -0.563 1.104 -2.347

### Cc1c[nH]c(C(=O)O)n1

1: N4-C5-C6-O7 0°; C5-C6-O8-H15 0°; hydrogen bond O8-H···N9 2.16 Å | 0.00
2: N4-C5-C6-O7 0°; C5-C6-O8-H15 -180° | 2.52
3: N4-C5-C6-O7 179°; C5-C6-O8-H15 180° | 4.45

15
Cc1c[nH]c(C(=O)O)n1 conformer 1, 0.00 kcal/mol
C -1.090 1.839 -1.250
C -0.265 0.910 -0.432
C 0.885 1.174 0.274
N 1.255 -0.010 0.854
C 0.338 -0.928 0.488
C 0.397 -2.335 0.917
O 1.268 -2.769 1.622
O -0.610 -3.076 0.448
N -0.595 -0.415 -0.286
H -0.664 2.840 -1.246
H -2.105 1.893 -0.862
H -1.146 1.492 -2.281
H 1.449 2.079 0.405
H 2.049 -0.200 1.440
H -1.166 -2.493 -0.093

15
Cc1c[nH]c(C(=O)O)n1 conformer 2, 2.52 kcal/mol
C 0.793 -0.638 2.414
C 0.523 -0.414 0.968
C 1.191 -0.930 -0.120
N 0.558 -0.428 -1.220
C -0.450 0.360 -0.771
C -1.310 1.038 -1.745
O -1.153 0.918 -2.939
O -2.265 1.785 -1.189
N -0.501 0.392 0.545
H 1.004 0.306 2.914
H -0.074 -1.083 2.899
H 1.645 -1.301 2.550
H 2.034 -1.592 -0.193
H 0.764 -0.586 -2.191
H -2.759 2.173 -1.922

15
Cc1c[nH]c(C(=O)O)n1 conformer 3, 4.45 kcal/mol
C 0.331 -0.797 -2.549
C 0.047 -0.243 -1.197
C -0.786 0.799 -0.855
N -0.702 0.913 0.503
C 0.163 -0.046 0.929
C 0.497 -0.222 2.348
O 1.236 -1.044 2.808
O -0.160 0.696 3.106
N 0.631 -0.760 -0.073
H -0.208 -0.245 -3.316
H 0.036 -1.843 -2.602
H 1.397 -0.743 -2.766
H -1.408 1.443 -1.449
H -1.176 1.569 1.096
H 0.102 0.523 4.018